# Length of the C-C bond by substituent (computed, gas phase)

substituent: molecule | length of the C-C bond (Å)
bromo: C=CCC(=O)NCBr | 1.516
methoxycarbonyl: C=CCC(=O)NCC(=O)OC | 1.516
amino: C=CCC(=O)NCN | 1.523
carboxy: C=CCC(=O)NCC(=O)O | 1.516
cyano: C=CCC(=O)NCC#N | 1.521

aminomethyl: NCN1CC1 | 1.482
dimethylamino: CN(C)N1CC1 | 1.477
mercapto: SN1CC1 | 1.488
dihydroxyboryl: OB(O)N1CC1 | 1.490
amino: NN1CC1 | 1.476

trimethylsilyl: C[Si](C)(C)CCCO | 1.530
hydroxy: OCCCO | 1.521
4-pyridyl: OCCCc1ccncc1 | 1.532
cyclopropyl: OCCCC1CC1 | 1.527
methoxymethyl: COCCCCO | 1.529